## Enthalpies of isomers (computed, isolated molecules, 298.15 K)

### C10H20O3S (±0.2 kcal/mol)

isomer: relative enthalpy (kcal/mol)
CC(C)(C)[C@H]1CCC[C@@H](S(C)(=O)=O)O1: 0.2
CC(C)(C)[C@H]1CCC[C@H](S(C)(=O)=O)O1: 0.0

### C7H12O4 (±0.2 kcal/mol)

COC/C=C\[C@H](O)OC(C)=O: 2.6
COC/C=C/[C@H](O)OC(C)=O: 0.0

### C11H12FN7O2 (±0.3 kcal/mol)

NC/C(=C\N[C@H](F)c1nnno1)C(=O)Nc1ccncc1: 5.4
NC/C(=C/N[C@H](F)c1nnno1)C(=O)Nc1ccncc1: 0.0

### C6H11N3 (±0.4 kcal/mol)

CCC/C=C/CN=[N+]=[N-]: 29.0
CC(C)(C)/C=C/N=[N+]=[N-]: 23.8
CN(C)C/N=C/CC#N: 7.5
CN(/C=C/CC#N)CN: 1.5
CN(/C=C/C#N)CCN: 0.0

### C10H11NO4S (±0.7 kcal/mol)

C[S@](=O)/C=C/OCc1ccc([N+](=O)[O-])cc1: 97.0
C[S@](=O)CO/C=C\c1ccc([N+](=O)[O-])cc1: 95.1
C[S@](=O)/C=C\[C@H](O)c1ccc([N+](=O)[O-])cc1: 88.9
C[S@](=O)[C@H](O)/C=C/c1ccc([N+](=O)[O-])cc1: 82.6
CS(=O)(=O)[C@H]1C[C@@H]1c1ccc([N+](=O)[O-])cc1: 78.2
CSCC(=O)[C@H](O)c1ccc([N+](=O)[O-])cc1: 59.9
CS[C@H](O)C(=O)Cc1ccc([N+](=O)[O-])cc1: 57.9
O=C(Cc1ccc([N+](=O)[O-])cc1)C[C@H](O)S: 57.7
CS(=O)(=O)C(=O)/C=C/[C@H](O)c1ccncc1: 29.9
CS(=O)(=O)C(O)(O)Cc1ccc(C#N)cc1: 0.6
CS(=O)(=O)[C@H]1COC(=O)[C@@H]1c1ccncc1: 0.6
CS(=O)(=O)[C@H]1C(=O)OC[C@@H]1c1ccncc1: 0.0

### C9H11NS (±0.2 kcal/mol)

C=C(/C=C\c1cccs1)CN: 4.0
C=C(/C=C/c1cccs1)CN: 0.0

### C17H27N5 (±0.3 kcal/mol)

C[C@H](C/C=N/[C@H]1CCCC[C@@H]2C[C@H]3CCN[C@]231)c1ncn[nH]1: 51.8
C[C@H](C/C=N/[C@H]1CCCC[C@@H]2C[C@@H]3CCN[C@]321)c1ncn[nH]1: 34.9
C[C@H](C/C=N/[C@@H]1CCCC[C@H]2C[C@H]3CCN[C@@]231)c1ncn[nH]1: 7.6
C[C@H](C/C=N/[C@@H]1CCCC[C@H]2C[C@@H]3CCN[C@]231)c1ncn[nH]1: 0.0

### C9H11BrO2 (±0.5 kcal/mol)

COc1ccc(COCBr)cc1: 22.7
BrCOCOCc1ccccc1: 20.8
CCOc1cc(CO)ccc1Br: 15.8
CC(=O)C[C@H](Br)Cc1ccco1: 15.0
OC[C@H](Br)COc1ccccc1: 14.0
COc1ccc([C@H](Br)CO)cc1: 13.8
COc1ccc([C@H](O)CBr)cc1: 12.9
O[C@@H](Br)[C@H](O)Cc1ccccc1: 0.0